Conformers (calculated, isolated molecules, atoms numbered as in the SMILES, hydrogens last, machine-learned potential, ±0.1 kcal/mol):

CCn1cc(C(=O)O[C@H]2[C@H]3CCC[C@H]3S[C@H]3NCC[C@H]23)cn1:

| conformer | shape | energy above the lowest (kcal/mol) |
| --- | --- | --- |
| 1 | C1-C2-N3-C4 -108°; C4-C5-C6-O7 1°; C5-C6-O8-C9 -178°; C6-O8-C9-C10 81°; O8 on C9 equatorial; C11 on C10 axial; C13 on C14 equatorial; N17 on C16 equatorial; C19 on C20 equatorial | 0.00 |
| 2 | C1-C2-N3-C4 111°; C4-C5-C6-O7 0°; C5-C6-O8-C9 -179°; C6-O8-C9-C10 80°; O8 on C9 equatorial; C11 on C10 axial; C13 on C14 equatorial; N17 on C16 equatorial; C19 on C20 equatorial | 0.00 |
| 3 | C1-C2-N3-C4 -108°; C4-C5-C6-O7 179°; C5-C6-O8-C9 179°; C6-O8-C9-C10 139°; O8 on C9 equatorial; C11 on C10 axial; C13 on C14 equatorial; N17 on C16 equatorial; C19 on C20 equatorial | 0.43 |
| 4 | C1-C2-N3-C4 -102°; C4-C5-C6-O7 -179°; C5-C6-O8-C9 178°; C6-O8-C9-C10 143°; O8 on C9 equatorial; C11 on C10 axial; C13 on C14 equatorial; N17 on C16 equatorial; C19 on C20 equatorial | 0.46 |
| 5 | C1-C2-N3-C4 -106°; C4-C5-C6-O7 0°; C5-C6-O8-C9 179°; C6-O8-C9-C10 138°; O8 on C9 equatorial; C11 on C10 axial; C13 on C14 equatorial; N17 on C16 equatorial; C19 on C20 equatorial | 1.06 |

CCn1cc(C(=O)O[C@H]2[C@@H]3CCC[C@H]3S[C@H]3NCC[C@H]23)cn1:

| conformer | shape | energy above the lowest (kcal/mol) |
| --- | --- | --- |
| 1 | C1-C2-N3-C4 -106°; C4-C5-C6-O7 0°; C5-C6-O8-C9 -179°; C6-O8-C9-C10 143°; O8 on C9 equatorial; C11 on C10 equatorial; C13 on C14 equatorial; N17 on C16 equatorial; C19 on C20 equatorial | 0.00 |
| 2 | C1-C2-N3-C4 -107°; C4-C5-C6-O7 180°; C5-C6-O8-C9 179°; C6-O8-C9-C10 144°; O8 on C9 equatorial; C11 on C10 equatorial; C13 on C14 equatorial; N17 on C16 equatorial; C19 on C20 equatorial | 0.14 |
| 3 | C1-C2-N3-C4 107°; C4-C5-C6-O7 -178°; C5-C6-O8-C9 -178°; C6-O8-C9-C10 101°; O8 on C9 equatorial; C11 on C10 equatorial; C13 on C14 equatorial; N17 on C16 equatorial; C19 on C20 equatorial | 0.31 |
| 4 | C1-C2-N3-C4 -106°; C4-C5-C6-O7 1°; C5-C6-O8-C9 -180°; C6-O8-C9-C10 142°; O8 on C9 equatorial; C11 on C10 equatorial; C13 on C14 equatorial; N17 on C16 equatorial; C19 on C20 equatorial | 0.64 |
| 5 | C1-C2-N3-C4 102°; C4-C5-C6-O7 -2°; C5-C6-O8-C9 178°; C6-O8-C9-C10 138°; O8 on C9 equatorial; C11 on C10 equatorial; C13 on C14 equatorial; N17 on C16 equatorial; C19 on C20 equatorial | 0.66 |

CCn1cc(C(=O)O[C@H]2[C@@H]3CCC[C@@H]3S[C@H]3NCC[C@@H]23)cn1:

| conformer | shape | energy above the lowest (kcal/mol) |
| --- | --- | --- |
| 1 | C1-C2-N3-C4 -109°; C4-C5-C6-O7 180°; C5-C6-O8-C9 -180°; C6-O8-C9-C10 155° | 0.00 |
| 2 | C1-C2-N3-C4 -110°; C4-C5-C6-O7 -1°; C5-C6-O8-C9 -179°; C6-O8-C9-C10 152° | 0.74 |
| 3 | C1-C2-N3-C4 -112°; C4-C5-C6-O7 0°; C5-C6-O8-C9 180°; C6-O8-C9-C10 155° | 1.12 |
| 4 | C1-C2-N3-C4 -108°; C4-C5-C6-O7 -2°; C5-C6-O8-C9 -180°; C6-O8-C9-C10 153° | 1.50 |
| 5 | C1-C2-N3-C4 -110°; C4-C5-C6-O7 177°; C5-C6-O8-C9 178°; C6-O8-C9-C10 122°; O8 on C9 axial; C11 on C10 axial; C13 on C14 equatorial; N17 on C16 axial; C19 on C20 equatorial | 2.15 |

CCn1cc(/N=N/[C@H]2CC[C@@](C)(O)C2)nc1S:

| conformer | shape | energy above the lowest (kcal/mol) |
| --- | --- | --- |
| 1 | C1-C2-N3-C4 -89°; C4-C5-N6-N7 -178°; N6-N7-C8-C9 123°; C10-C11-O13-H32 74°; N15-C16-S17-H35 -3°; hydrogen bond O13-H···N7 2.03 Å | 0.00 |
| 2 | C1-C2-N3-C4 -90°; C4-C5-N6-N7 -178°; N6-N7-C8-C9 125°; C10-C11-O13-H32 69°; N15-C16-S17-H35 -5°; hydrogen bond O13-H···N7 2.01 Å | 0.05 |
| 3 | C1-C2-N3-C4 -89°; C4-C5-N6-N7 3°; N6-N7-C8-C9 -73°; C10-C11-O13-H32 87°; N15-C16-S17-H35 -5°; hydrogen bond O13-H···N6 2.01 Å | 1.38 |
| 4 | C1-C2-N3-C4 -2°; C4-C5-N6-N7 178°; N6-N7-C8-C9 -77°; C10-C11-O13-H32 87°; N15-C16-S17-H35 0°; hydrogen bond O13-H···N6 1.95 Å | 2.30 |
| 5 | C1-C2-N3-C4 34°; C4-C5-N6-N7 -1°; N6-N7-C8-C9 -76°; C10-C11-O13-H32 90°; N15-C16-S17-H35 -5°; hydrogen bond O13-H···N6 2.02 Å | 2.34 |

CCn1cc(O)c(Br)c1S:

| conformer | shape | energy above the lowest (kcal/mol) |
| --- | --- | --- |
| 1 | C1-C2-N3-C4 -90°; C4-C5-O6-H17 -180°; C7-C9-S10-H18 -88° | 0.00 |
| 2 | C1-C2-N3-C4 -87°; C4-C5-O6-H17 -180°; C7-C9-S10-H18 94° | 0.03 |
| 3 | C1-C2-N3-C4 1°; C4-C5-O6-H17 -179°; C7-C9-S10-H18 0° | 3.00 |
| 4 | C1-C2-N3-C4 -89°; C4-C5-O6-H17 1°; C7-C9-S10-H18 -7° | 3.68 |

CCn1cc(Oc2cc(N)cnc2C(=O)OC)nn1:

| conformer | shape | energy above the lowest (kcal/mol) |
| --- | --- | --- |
| 1 | C1-C2-N3-C4 80°; C4-C5-O6-C7 -155°; C5-O6-C7-C8 -131°; C8-C9-N10-H27 158°; N12-C13-C14-O15 -148° | 0.00 |
| 2 | C1-C2-N3-C4 71°; C4-C5-O6-C7 -157°; C5-O6-C7-C8 -130°; C8-C9-N10-H27 25°; N12-C13-C14-O15 -148° | 0.03 |
| 3 | C1-C2-N3-C4 -81°; C4-C5-O6-C7 27°; C5-O6-C7-C8 -135°; C8-C9-N10-H27 -27°; N12-C13-C14-O15 49° | 0.06 |
| 4 | C1-C2-N3-C4 -76°; C4-C5-O6-C7 -156°; C5-O6-C7-C8 -129°; C8-C9-N10-H27 25°; N12-C13-C14-O15 -150° | 0.18 |
| 5 | C1-C2-N3-C4 -79°; C4-C5-O6-C7 -27°; C5-O6-C7-C8 134°; C8-C9-N10-H27 28°; N12-C13-C14-O15 -47° | 0.80 |